Bond dissociation enthalpy by substituent, calculated (gas phase, 298.15 K, ±0.5 kcal/mol):

substituent	molecule	product	bond dissociation enthalpy (kcal/mol)
cyclobutyl	CN(CC1CCC1)C(=O)CCCl	CN(CC1CCC1)C(=O)[CH]CCl + [H]	95.4
4-methylphenyl	Cc1ccc(CN(C)C(=O)CCCl)cc1	Cc1ccc(CN(C)C(=O)[CH]CCl)cc1 + [H]	95.8
H	CN(C)C(=O)CCCl	CN(C)C(=O)[CH]CCl + [H]	96.0
ethynyl	C#CCN(C)C(=O)CCCl	C#CCN(C)C(=O)[CH]CCl + [H]	96.1
methoxycarbonyl	COC(=O)CN(C)C(=O)CCCl	COC(=O)CN(C)C(=O)[CH]CCl + [H]	96.1